**Computed conformers (gas phase, atoms numbered as in the SMILES, hydrogens last, ±0.1 kcal/mol)**

**COB(O)c1cccc(C(F)(F)CN)c1**

conformer	shape	ΔE (kcal/mol)
1	C1-O2-B3-O4 1°; O2-B3-O4-H19 -177°; O2-B3-C5-C6 10°; C8-C9-C10-F11 154°; C9-C10-C13-N14 -180°	0.00
2	C1-O2-B3-O4 0°; O2-B3-O4-H19 179°; O2-B3-C5-C6 0°; C8-C9-C10-F11 -157°; C9-C10-C13-N14 -180°	0.03
3	C1-O2-B3-O4 -171°; O2-B3-O4-H19 2°; O2-B3-C5-C6 -150°; C8-C9-C10-F11 -149°; C9-C10-C13-N14 179°	2.18
4	C1-O2-B3-O4 -170°; O2-B3-O4-H19 2°; O2-B3-C5-C6 35°; C8-C9-C10-F11 -136°; C9-C10-C13-N14 -60°	2.42
5	C1-O2-B3-O4 -172°; O2-B3-O4-H19 -175°; O2-B3-C5-C6 -135°; C8-C9-C10-F11 -138°; C9-C10-C13-N14 -61°	4.69

**COB(O)c1ccncc1S[C@H](N)[C@@](O)(c1cncs1)S(C)(=O)=O**

conformer	shape	ΔE (kcal/mol)
1	C1-O2-B3-O4 4°; O2-B3-O4-H28 -175°; O2-B3-C5-C6 -10°; C9-C10-S11-C12 61°; C10-S11-C12-N13 -154°; hydrogen bond O15-H···O23 2.26 Å	0.00
2	C1-O2-B3-O4 -1°; O2-B3-O4-H28 178°; O2-B3-C5-C6 117°; C9-C10-S11-C12 -105°; C10-S11-C12-N13 -139°; hydrogen bond O15-H···O24 2.12 Å	3.15
3	C1-O2-B3-O4 176°; O2-B3-O4-H28 -178°; O2-B3-C5-C6 -78°; C9-C10-S11-C12 -106°; C10-S11-C12-N13 154°; hydrogen bond O4-H···O15 1.96 Å; hydrogen bond O15-H···O23 1.94 Å	4.19
4	C1-O2-B3-O4 4°; O2-B3-O4-H28 -5°; O2-B3-C5-C6 -135°; C9-C10-S11-C12 -98°; C10-S11-C12-N13 -47°; hydrogen bond N13-H···O24 2.14 Å	4.44
5	C1-O2-B3-O4 179°; O2-B3-O4-H28 -180°; O2-B3-C5-C6 -99°; C9-C10-S11-C12 35°; C10-S11-C12-N13 -102°; hydrogen bond O15-H···O24 2.08 Å	7.59

**COB(O)c1cnc(/C=N\O)c(B(O)O)c1NN**

conformer	shape	ΔE (kcal/mol)
1	C1-O2-B3-O4 1°; O2-B3-O4-H22 0°; O2-B3-C5-C6 176°; N7-C8-C9-N10 2°; C9-N10-O11-H25 -1°; hydrogen bond O11-H···N7 1.71 Å; hydrogen bond N17-H···O2 1.95 Å	0.00
2	C1-O2-B3-O4 -11°; O2-B3-O4-H22 -174°; O2-B3-C5-C6 95°; N7-C8-C9-N10 0°; C9-N10-O11-H25 0°; hydrogen bond O11-H···N7 1.69 Å; hydrogen bond N17-H···O14 1.97 Å	3.45
3	C1-O2-B3-O4 173°; O2-B3-O4-H22 -3°; O2-B3-C5-C6 116°; N7-C8-C9-N10 -139°; C9-N10-O11-H25 176°; hydrogen bond N17-H···O14 2.08 Å	7.06

**COB(O)c1cncnc1CN**

conformer	shape	ΔE (kcal/mol)
1	C1-O2-B3-O4 -1°; O2-B3-O4-H16 175°; O2-B3-C5-C6 -25°; N9-C10-C11-N12 -114°; C10-C11-N12-H21 176°; hydrogen bond O4-H···N12 1.79 Å	0.00
2	C1-O2-B3-O4 172°; O2-B3-O4-H16 -178°; O2-B3-C5-C6 -43°; N9-C10-C11-N12 -103°; C10-C11-N12-H21 62°; hydrogen bond O4-H···N12 1.86 Å	5.27
3	C1-O2-B3-O4 -1°; O2-B3-O4-H16 -2°; O2-B3-C5-C6 -15°; N9-C10-C11-N12 -96°; C10-C11-N12-H21 -63°	7.86

**COB(O)c1cncnc1[N+](=O)[O-]**

conformer	shape	ΔE (kcal/mol)
1	C1-O2-B3-O4 174°; O2-B3-O4-H17 -8°; O2-B3-C5-C6 -91°; N9-C10-N11-O12 179°	0.00
2	C1-O2-B3-O4 -10°; O2-B3-O4-H17 178°; O2-B3-C5-C6 89°; N9-C10-N11-O12 -9°	0.22
3	C1-O2-B3-O4 12°; O2-B3-O4-H17 -9°; O2-B3-C5-C6 -90°; N9-C10-N11-O12 -176°	1.43
4	C1-O2-B3-O4 0°; O2-B3-O4-H17 -2°; O2-B3-C5-C6 -13°; N9-C10-N11-O12 -77°	2.20

**COB(O)c1nc(SC)n(CNC#N)c1S**

conformer	shape	ΔE (kcal/mol)
1	C1-O2-B3-O4 0°; O2-B3-O4-H20 -179°; O2-B3-C5-N6 179°; N6-C7-S8-C9 -10°; C7-N10-C11-N12 -102°	0.00
2	C1-O2-B3-O4 1°; O2-B3-O4-H20 180°; O2-B3-C5-N6 -178°; N6-C7-S8-C9 -8°; C7-N10-C11-N12 -72°	0.18
3	C1-O2-B3-O4 -166°; O2-B3-O4-H20 176°; O2-B3-C5-N6 -150°; N6-C7-S8-C9 -6°; C7-N10-C11-N12 -74°	4.33
4	C1-O2-B3-O4 180°; O2-B3-O4-H20 179°; O2-B3-C5-N6 -1°; N6-C7-S8-C9 -57°; C7-N10-C11-N12 -99°	5.12
5	C1-O2-B3-O4 0°; O2-B3-O4-H20 0°; O2-B3-C5-N6 179°; N6-C7-S8-C9 -7°; C7-N10-C11-N12 -76°	5.44